**Calculated geometry (gas phase, Å, at the energy minimum)**

29
C10H13F3O2Si
H -0.212 0.650 -4.792
H 0.189 -1.161 -3.325
Si 0.160 1.291 -1.897
H -2.605 0.654 1.518
C 0.541 -0.452 4.754
C -0.944 -0.456 0.739
C 0.771 0.278 -4.479
F -0.408 -0.206 5.662
H 1.524 2.148 -3.703
H 1.429 0.335 -5.343
C -1.206 0.151 3.063
F 1.479 0.495 4.903
H 2.277 0.720 -3.012
H -2.264 0.264 -0.783
H 0.837 -1.551 0.260
C 0.738 -1.087 2.350
F 1.116 -1.616 5.081
H -1.775 0.629 3.847
H 1.674 -1.572 2.589
H 0.829 1.819 -0.691
H -1.880 -1.453 -0.908
O -0.437 -0.231 -1.627
H -0.988 2.172 -2.214
C 0.266 -1.080 1.048
O 0.703 -1.093 -4.136
C -0.003 -0.473 3.357
C -1.463 -0.473 -0.675
C 1.321 1.136 -3.338
C -1.670 0.160 1.751

Structure: OCC[SiH2]OCc1ccc(C(F)(F)F)cc1

13
CH8O2Si2
Si 1.939 0.008 -0.225
O -1.348 -0.596 -0.310
H -0.591 -0.583 2.137
O -0.631 0.281 1.720
H -0.400 0.960 -2.107
C -1.654 0.252 0.762
H -2.589 -0.108 1.189
H 2.137 -1.063 0.774
H 3.042 -0.069 -1.210
H -0.050 -1.417 -2.261
Si -0.092 -0.270 -1.339
H -1.769 1.284 0.427
H 2.004 1.321 0.443

Structure: OCO[SiH2][SiH3]

23
C8H11ClO2Si
C 2.337 -0.547 1.661
H -3.882 0.119 -1.121
H -0.521 -2.015 0.612
H -2.208 0.661 1.365
Cl 3.364 -0.459 3.050
Si -2.477 0.561 -1.116
H -0.131 1.319 0.555
H 0.963 -1.896 2.601
C 1.822 0.109 -0.584
C -2.088 1.366 0.535
O -1.591 -0.794 -1.414
C 1.197 -1.342 1.704
C 0.374 -1.408 0.587
O -0.806 2.003 0.577
H -0.013 0.076 -2.441
H -2.211 1.546 -2.187
C 0.678 -0.685 -0.567
H 2.059 0.691 -1.465
H -0.022 -1.685 -2.325
H 3.540 0.805 0.518
H -2.822 2.158 0.701
C 2.659 0.182 0.526
C -0.222 -0.766 -1.773

Structure: OC[SiH2]OCc1ccc(Cl)cc1

15
C3H8O2SSi
Si -0.819 -0.301 0.626
H -1.924 -1.248 0.418
H 1.523 -2.747 -1.209
C 0.650 -2.423 -0.656
H 1.704 -0.694 0.157
H -0.728 0.134 2.035
S 1.101 2.482 0.057
H -0.308 -2.735 -1.056
O -1.150 1.017 -0.309
H -1.114 2.992 -0.722
C 0.741 -1.193 0.144
H -1.032 2.604 1.008
C -0.704 2.305 0.011
O 0.773 -2.517 0.754
H 1.287 2.325 -1.259

Structure: SCO[SiH2][C@@H]1CO1

13
C2H7ClOSSi
H 1.640 -0.606 -1.072
O -0.943 0.061 0.861
H 1.051 -2.113 -0.352
H 1.609 0.804 2.115
H -1.014 0.630 -1.624
H -0.981 2.116 0.640
H -0.834 1.481 2.290
C -0.528 1.338 1.259
S 1.257 1.628 1.121
Cl 0.655 -2.033 -2.680
Si -0.834 -0.495 -0.686
C 0.813 -1.309 -1.044
H -1.891 -1.503 -0.830

Structure: SCO[SiH2]CCl

20
C7H9ClOSSi
C 0.400 -0.015 -1.326
Si 0.885 -1.110 2.187
C -0.536 -0.449 -2.260
C -2.277 0.676 -1.010
H -3.319 0.938 -0.902
H -1.638 1.706 0.753
H 1.440 -0.293 -1.443
O 0.859 0.515 2.028
H 0.903 2.261 1.015
H 3.470 -1.450 2.114
H 2.032 1.039 0.411
Cl -3.041 -0.632 -3.244
S 2.589 -1.998 1.267
H -0.241 -1.053 -3.105
H 0.877 -1.336 3.635
C 0.016 0.766 -0.240
C -1.866 -0.098 -2.091
C 1.021 1.202 0.788
H -0.245 -1.772 1.515
C -1.330 1.104 -0.092

Structure: S[SiH2]OCc1ccc(Cl)cc1